## Conformers, calculated (isolated molecules, atoms numbered as in the SMILES, hydrogens last, ±0.1 kcal/mol)

### CC[P@@]([C@@H](C#N)SC)[C@@H]1CCCC[C@@]1(CB(O)O)OC1(NO)CC1

conformer  shape                                                                                                                                                                                         relative energy (kcal/mol)
1          C1-C2-P3-C4 82°; C2-P3-C4-C5 72°; P3-C4-S7-C8 174°; C2-P3-C9-C10 -157°; C13-C14-C15-B16 161°; P3 on C9 equatorial; C15 on C14 axial; O19 on C14 equatorial; hydrogen bond O18-H···O19 1.87 Å  0.00
2          C1-C2-P3-C4 80°; C2-P3-C4-C5 62°; P3-C4-S7-C8 170°; C2-P3-C9-C10 -142°; C13-C14-C15-B16 -48°; P3 on C9 axial; C15 on C14 equatorial; O19 on C14 axial                                         4.51
3          C1-C2-P3-C4 -54°; C2-P3-C4-C5 -169°; P3-C4-S7-C8 -171°; C2-P3-C9-C10 -91°; C13-C14-C15-B16 60°; P3 on C9 axial; C15 on C14 equatorial; O19 on C14 axial                                       8.43

### CC[P@@]([C@H](C#N)SC)[C@@H]1CCCC[C@@]1(CB(O)O)OC1(NO)CC1

conformer  shape                                                                                                                                                                                           relative energy (kcal/mol)
1          C1-C2-P3-C4 176°; C2-P3-C4-C5 -58°; P3-C4-S7-C8 -178°; C2-P3-C9-C10 -87°; C13-C14-C15-B16 150°; P3 on C9 equatorial; C15 on C14 axial; O19 on C14 equatorial; hydrogen bond O17-H···O19 2.07 Å  0.00
2          C1-C2-P3-C4 101°; C2-P3-C4-C5 -56°; P3-C4-S7-C8 66°; C2-P3-C9-C10 -84°; C13-C14-C15-B16 62°; P3 on C9 equatorial; C15 on C14 axial; O19 on C14 equatorial                                       4.00

### CC[P@@]([C@H](C#N)SC)[C@H]1CCCC[C@@]1(CB(O)O)OC1(NO)CC1

conformer  shape                                                                                                                                                                                  relative energy (kcal/mol)
1          C1-C2-P3-C4 -57°; C2-P3-C4-C5 65°; P3-C4-S7-C8 95°; C2-P3-C9-C10 45°; C13-C14-C15-B16 170°; P3 on C9 axial; C15 on C14 axial; O19 on C14 equatorial; hydrogen bond O17-H···O19 1.96 Å  0.00
2          C1-C2-P3-C4 154°; C2-P3-C4-C5 61°; P3-C4-S7-C8 -73°; C2-P3-C9-C10 55°; C13-C14-C15-B16 154°; P3 on C9 axial; C15 on C14 axial; O19 on C14 equatorial                                   1.26

### COCC(=O)O/N=C\c1ccc([N+](=O)[O-])cc1

conformer  shape                                                                                         relative energy (kcal/mol)
1          C1-O2-C3-C4 76°; O2-C3-C4-O5 -1°; C3-C4-O6-N7 -1°; C4-O6-N7-C8 178°; N7-C8-C9-C10 -172°       0.00
2          C1-O2-C3-C4 -75°; O2-C3-C4-O5 162°; C3-C4-O6-N7 -178°; C4-O6-N7-C8 -178°; N7-C8-C9-C10 175°   0.09
3          C1-O2-C3-C4 -76°; O2-C3-C4-O5 166°; C3-C4-O6-N7 -177°; C4-O6-N7-C8 -174°; N7-C8-C9-C10 -12°   0.13
4          C1-O2-C3-C4 -178°; O2-C3-C4-O5 -169°; C3-C4-O6-N7 179°; C4-O6-N7-C8 -179°; N7-C8-C9-C10 173°  0.62
5          C1-O2-C3-C4 74°; O2-C3-C4-O5 -2°; C3-C4-O6-N7 180°; C4-O6-N7-C8 176°; N7-C8-C9-C10 -167°      1.20